Conformers (calculated, gas phase, atoms numbered as in the SMILES, hydrogens last, ±0.4 kJ/mol)

CC(=O)NC[C@@H](C#N)CC(=O)O

{"conformer": "1", "shape": "C1-C2-N4-C5 -176°; C2-N4-C5-C6 -94°; N4-C5-C6-C7 -60°; C5-C6-C9-C10 67°; C6-C9-C10-O11 14°", "relative_energy_kj_per_mol": 0.0}
{"conformer": "2", "shape": "C1-C2-N4-C5 -177°; C2-N4-C5-C6 73°; N4-C5-C6-C7 62°; C5-C6-C9-C10 -64°; C6-C9-C10-O11 8°", "relative_energy_kj_per_mol": 7.2}
{"conformer": "3", "shape": "C1-C2-N4-C5 177°; C2-N4-C5-C6 -70°; N4-C5-C6-C7 -170°; C5-C6-C9-C10 -54°; C6-C9-C10-O11 66°", "relative_energy_kj_per_mol": 8.2}
{"conformer": "4", "shape": "C1-C2-N4-C5 -179°; C2-N4-C5-C6 -98°; N4-C5-C6-C7 -61°; C5-C6-C9-C10 177°; C6-C9-C10-O11 142°", "relative_energy_kj_per_mol": 11.5}
{"conformer": "5", "shape": "C1-C2-N4-C5 -172°; C2-N4-C5-C6 72°; N4-C5-C6-C7 52°; C5-C6-C9-C10 68°; C6-C9-C10-O11 10°", "relative_energy_kj_per_mol": 12.1}

Fc1ccc(Cc2ccccc2)[nH]1

{"conformer": "1", "shape": "C4-C5-C6-C7 130°; C5-C6-C7-C8 -50°", "relative_energy_kj_per_mol": 0.0}
{"conformer": "2", "shape": "C4-C5-C6-C7 130°; C5-C6-C7-C8 116°", "relative_energy_kj_per_mol": 0.1}
{"conformer": "3", "shape": "C4-C5-C6-C7 136°; C5-C6-C7-C8 112°", "relative_energy_kj_per_mol": 0.1}

c1snc2cnc(CCC3CCCC3)cc12

{"conformer": "1", "shape": "N6-C7-C8-C9 63°; C7-C8-C9-C10 60°; C8-C9-C10-C11 61°", "relative_energy_kj_per_mol": 0.0}
{"conformer": "2", "shape": "N6-C7-C8-C9 70°; C7-C8-C9-C10 -173°; C8-C9-C10-C11 -180°", "relative_energy_kj_per_mol": 1.8}
{"conformer": "3", "shape": "N6-C7-C8-C9 68°; C7-C8-C9-C10 -179°; C8-C9-C10-C11 179°", "relative_energy_kj_per_mol": 2.1}
{"conformer": "4", "shape": "N6-C7-C8-C9 95°; C7-C8-C9-C10 -59°; C8-C9-C10-C11 -180°", "relative_energy_kj_per_mol": 3.2}
{"conformer": "5", "shape": "N6-C7-C8-C9 57°; C7-C8-C9-C10 69°; C8-C9-C10-C11 -72°", "relative_energy_kj_per_mol": 3.3}